## Conformers of CO[C@H]1CCO[C@H]2SCCC[C@@H]2C1, calculated (gas phase, atoms numbered as in the SMILES, hydrogens last, from a machine-learned potential, ±0.4 kJ/mol)

conformer	shape	ΔE (kJ/mol)
1	C1-O2-C3-C4 171°	0.00
2	C1-O2-C3-C4 65°; O6 on C7 equatorial; C13 on C12 equatorial	4.76
3	C1-O2-C3-C4 157°; O6 on C7 equatorial; C13 on C12 equatorial	5.30
4	C1-O2-C3-C4 169°; O6 on C7 equatorial; C13 on C12 equatorial	6.00
5	C1-O2-C3-C4 -76°; O6 on C7 equatorial; C13 on C12 equatorial	14.62